Computed enthalpies of isomers of C10H13NO2S (isolated molecules, 298.15 K, ±0.6 kcal/mol):

isomer: ΔH relative to the lowest isomer listed (kcal/mol)
- CSCNC(=O)c1cccc(CO)c1: 0.0
- CSc1cccc(C(=O)OCCN)c1: 0.2
- CN(C)COC(=O)c1cccc(S)c1: 6.1